## Bond dissociation enthalpies of N#CCC=CC=CC1CO1, computed (gas phase, 298.15 K, machine-learned potential, ±0.5 kcal/mol)

| bond | radicals formed | bond dissociation enthalpy (kcal/mol) |
| --- | --- | --- |
| C-C | [CH]=CCC#N + [CH]=CC1CO1 | 119.1 |
| C-H | N#CC[C]=CC=CC1CO1 + [H] (hydrogen atom) | 111.2 |
| C-H | N#CCC=CC=[C]C1CO1 + [H] (hydrogen atom) | 110.7 |
| C-C | [CH]=CC=CCC#N + [CH]1CO1 | 109.3 |
| C-H | N#CCC=CC=CC1[CH]O1 + [H] (hydrogen atom) | 103.2 |
| C-H | N#CCC=C[C]=CC1CO1 + [H] (hydrogen atom) | 103.0 |
| C-H | N#CCC=[C]C=CC1CO1 + [H] (hydrogen atom) | 102.9 |
| C-C | [C]#N + [CH2]C=CC=CC1CO1 | 101.3 |
| C-C | [CH2]C#N + [CH]=CC=CC1CO1 | 95.6 |
| C-H | N#CCC=CC=C[C]1CO1 + [H] (hydrogen atom) | 87.9 |
| C-H | N#C[CH]C=CC=CC1CO1 + [H] (hydrogen atom) | 76.4 |